Bond strengths, calculated (gas phase, 298.15 K, some bonds left out, ±2 kJ/mol)

CS(=O)(=O)NC(N)=O:

bond: radicals formed | bond dissociation enthalpy (kJ/mol)
C-S: methyl radical, [CH3] + NC(=O)N[S](=O)=O | 322.4
N-S: C[S](=O)=O + [NH]C(N)=O | 333.2
C-N: CS([NH])(=O)=O + N[C]=O | 399.4
C-N: CS(=O)(=O)N[C]=O + amino radical, [NH2] | 429.0
C-H: [CH2]S(=O)(=O)NC(N)=O + hydrogen atom, [H] | 436.4
N-H: CS(=O)(=O)[N]C(N)=O + hydrogen atom, [H] | 466.2
N-H: CS(=O)(=O)NC([NH])=O + hydrogen atom, [H] | 475.0

CS(=O)NC(=O)NC(C)(C)C:

C-S: methyl radical, [CH3] + CC(C)(C)NC(=O)N[S]=O | 224.7
N-S: C[S]=O + CC(C)(C)NC([NH])=O | 242.8
C-N: CS([NH])=O + CC(C)(C)N[C]=O | 340.5
C-C: C[C](C)NC(=O)NS(C)=O + methyl radical, [CH3] | 357.9
C-N: CS(=O)NC([NH])=O + tert-butyl radical, C[C](C)C | 393.1
N-H: CS(=O)[N]C(=O)NC(C)(C)C + hydrogen atom, [H] | 395.0
C-N: CS(=O)N[C]=O + CC(C)(C)[NH] | 403.7
C-H: [CH2]S(=O)NC(=O)NC(C)(C)C + hydrogen atom, [H] | 432.1
C-H: [CH2]C(C)(C)NC(=O)NS(C)=O + hydrogen atom, [H] | 432.1
N-H: CS(=O)NC(=O)[N]C(C)(C)C + hydrogen atom, [H] | 445.4

C[Si](C)(C)NC(=O)NCN:

C-N: [CH2]NC(=O)N[Si](C)(C)C + amino radical, [NH2] | 349.4
C-N: C[Si](C)(C)NC([NH])=O + [CH2]N | 369.6
C-H: C[Si](C)(C)NC(=O)N[CH]N + hydrogen atom, [H] | 389.0
C-Si: methyl radical, [CH3] + C[Si](C)NC(=O)NCN | 397.4
C-N: C[Si](C)(C)N[C]=O + [NH]CN | 398.0
C-H: [CH2][Si](C)(C)NC(=O)NCN + hydrogen atom, [H] | 424.7
N-H: C[Si](C)(C)NC(=O)NC[NH] + hydrogen atom, [H] | 427.1
N-H: C[Si](C)(C)NC(=O)[N]CN + hydrogen atom, [H] | 434.2
C-N: C[Si](C)(C)[NH] + NCN[C]=O | 439.0
N-H: C[Si](C)(C)[N]C(=O)NCN + hydrogen atom, [H] | 456.6
N-Si: C[Si](C)C + [NH]C(=O)NCN | 479.8

C[Si](C)(C)NC(=O)NCl:

Cl-N: C[Si](C)(C)NC([NH])=O + chlorine atom, [Cl] | 262.6
C-N: C[Si](C)(C)N[C]=O + [NH]Cl | 342.9
N-H: C[Si](C)(C)NC(=O)[N]Cl + hydrogen atom, [H] | 393.2
C-Si: methyl radical, [CH3] + C[Si](C)NC(=O)NCl | 396.5
C-H: [CH2][Si](C)(C)NC(=O)NCl + hydrogen atom, [H] | 426.0
N-H: C[Si](C)(C)[N]C(=O)NCl + hydrogen atom, [H] | 467.9
N-Si: C[Si](C)C + [NH]C(=O)NCl | 498.7

C[Si](C)(C)NC(=O)N[SiH3]:

Si-H: C[Si](C)(C)NC(=O)N[SiH2] + hydrogen atom, [H] | 388.1
C-Si: methyl radical, [CH3] + C[Si](C)NC(=O)N[SiH3] | 395.8
C-H: [CH2][Si](C)(C)NC(=O)N[SiH3] + hydrogen atom, [H] | 424.8
C-N: C[Si](C)(C)N[C]=O + [NH][SiH3] | 435.1
C-N: C[Si](C)(C)[NH] + O=[C]N[SiH3] | 445.9
N-Si: C[Si](C)(C)NC([NH])=O + [SiH3] | 451.0
N-H: C[Si](C)(C)[N]C(=O)N[SiH3] + hydrogen atom, [H] | 459.8
N-H: C[Si](C)(C)NC(=O)[N][SiH3] + hydrogen atom, [H] | 461.2
N-Si: C[Si](C)C + [NH]C(=O)N[SiH3] | 487.4

C[Si](C)(C)NC(=O)Nc1ccc([N+](=O)[O-])cc1:

C-N: C[Si](C)(C)NC(=O)Nc1cc[c]cc1 + O=[N+][O-] | 315.6
C-N: C[Si](C)(C)N[C]=O + [NH]c1ccc([N+](=O)[O-])cc1 | 349.1
N-H: C[Si](C)(C)NC(=O)[N]c1ccc([N+](=O)[O-])cc1 + hydrogen atom, [H] | 395.3
C-Si: methyl radical, [CH3] + C[Si](C)NC(=O)Nc1ccc([N+](=O)[O-])cc1 | 396.0
C-H: [CH2][Si](C)(C)NC(=O)Nc1ccc([N+](=O)[O-])cc1 + hydrogen atom, [H] | 424.7
C-N: C[Si](C)(C)[NH] + O=[C]Nc1ccc([N+](=O)[O-])cc1 | 443.3
C-N: C[Si](C)(C)NC([NH])=O + O=[N+]([O-])c1cc[c]cc1 | 450.3
N-H: C[Si](C)(C)[N]C(=O)Nc1ccc([N+](=O)[O-])cc1 + hydrogen atom, [H] | 457.4
C-H: C[Si](C)(C)NC(=O)Nc1[c]cc([N+](=O)[O-])cc1 + hydrogen atom, [H] | 471.1
N-Si: C[Si](C)C + [NH]C(=O)Nc1ccc([N+](=O)[O-])cc1 | 481.4
C-H: C[Si](C)(C)NC(=O)Nc1c[c]c([N+](=O)[O-])cc1 + hydrogen atom, [H] | 482.4

Cc1ccc(NC(=O)NCN)cc1:

C-N: Cc1ccc([NH])cc1 + NCN[C]=O | 336.6
C-N: [CH2]NC(=O)Nc1ccc(C)cc1 + amino radical, [NH2] | 350.9
C-N: Cc1ccc(NC([NH])=O)cc1 + [CH2]N | 360.6
C-H: [CH2]c1ccc(NC(=O)NCN)cc1 + hydrogen atom, [H] | 372.4
N-H: Cc1ccc([N]C(=O)NCN)cc1 + hydrogen atom, [H] | 377.9
C-H: Cc1ccc(NC(=O)N[CH]N)cc1 + hydrogen atom, [H] | 386.1
C-N: Cc1ccc(N[C]=O)cc1 + [NH]CN | 394.3
N-H: Cc1ccc(NC(=O)[N]CN)cc1 + hydrogen atom, [H] | 424.6
N-H: Cc1ccc(NC(=O)NC[NH])cc1 + hydrogen atom, [H] | 429.9
C-C: methyl radical, [CH3] + NCNC(=O)Nc1cc[c]cc1 | 432.9
C-N: Cc1cc[c]cc1 + [NH]C(=O)NCN | 439.8
C-H: Cc1[c]cc(NC(=O)NCN)cc1 + hydrogen atom, [H] | 469.5
C-H: Cc1c[c]c(NC(=O)NCN)cc1 + hydrogen atom, [H] | 472.4

Cc1ccc(NC(=O)NCl)cc1:

Cl-N: Cc1ccc(NC([NH])=O)cc1 + chlorine atom, [Cl] | 251.9
C-N: Cc1ccc(N[C]=O)cc1 + [NH]Cl | 337.5
C-H: [CH2]c1ccc(NC(=O)NCl)cc1 + hydrogen atom, [H] | 372.2
N-H: Cc1ccc(NC(=O)[N]Cl)cc1 + hydrogen atom, [H] | 384.3
N-H: Cc1ccc([N]C(=O)NCl)cc1 + hydrogen atom, [H] | 392.4
C-C: methyl radical, [CH3] + O=C(NCl)Nc1cc[c]cc1 | 434.6
C-N: Cc1cc[c]cc1 + [NH]C(=O)NCl | 457.0
C-H: Cc1[c]cc(NC(=O)NCl)cc1 + hydrogen atom, [H] | 470.9
C-H: Cc1c[c]c(NC(=O)NCl)cc1 + hydrogen atom, [H] | 473.0